# Bond lengths and angles (calculated, isolated molecules, atoms numbered as in the SMILES, hydrogens last)

## CN(C)C1=CCC[C@H]1C(F)(F)F

bond: length (Å)
C1-N2: 1.446
N2-C3: 1.453
N2-C4: 1.388
C4=C5: 1.346
C5-C6: 1.501
C6-C7: 1.537
C7-C8: 1.539
C8-C9: 1.514
C9-F10: 1.343
C9-F11: 1.338
C9-F12: 1.337
C8-C4: 1.518
C1-H13: 1.099
C1-H14: 1.087
C1-H15: 1.088
C3-H16: 1.088
C3-H17: 1.085
C3-H18: 1.098
C5-H19: 1.079
C6-H20: 1.093
C6-H21: 1.090
C7-H22: 1.088
C7-H23: 1.088
C8-H24: 1.090

angle: value (degrees)
C1-N2-C3: 113.0
C1-N2-C4: 114.6
C3-N2-C4: 116.9
N2-C4-C5: 127.8
N2-C4-C8: 121.2
C5-C4-C8: 110.7
C4-C5-C6: 112.2
C5-C6-C7: 102.9
C6-C7-C8: 105.6
C7-C8-C9: 111.5
C7-C8-C4: 103.1
C9-C8-C4: 112.3
C8-C9-F10: 110.8
C8-C9-F11: 112.5

## O=C(O)[C@H](O)[C@@H](O)CC(F)(F)F

bond: length (Å)
O1=C2: 1.203
C2-O3: 1.330
C2-C4: 1.527
C4-O5: 1.396
C4-C6: 1.528
C6-O7: 1.427
C6-C8: 1.521
C8-C9: 1.502
C9-F10: 1.331
C9-F11: 1.354
C9-F12: 1.335
O3-H13: 0.974
C4-H14: 1.096
O5-H15: 0.968
C6-H16: 1.092
O7-H17: 0.960
C8-H18: 1.090
C8-H19: 1.089

angle: value (degrees)
O1-C2-O3: 122.6
O1-C2-C4: 120.7
O3-C2-C4: 116.8
C2-C4-O5: 109.6
C2-C4-C6: 112.9
O5-C4-C6: 109.1
C4-C6-O7: 105.5
C4-C6-C8: 111.4
O7-C6-C8: 112.9
C6-C8-C9: 112.8
C8-C9-F10: 111.9
C8-C9-F11: 111.5
C8-C9-F12: 112.1
F10-C9-F11: 106.9

## CN1CCO[C@H](c2ccccc2)C1

bond: length (Å)
C1-N2: 1.449
N2-C3: 1.454
C3-C4: 1.513
C4-O5: 1.417
O5-C6: 1.419
C6-C7: 1.502
C7:C8: 1.393
C8:C9: 1.391
C9:C10: 1.391
C10:C11: 1.390
C11:C12: 1.391
C6-C13: 1.523
C13-N2: 1.454
C12:C7: 1.393
C1-H14: 1.089
C1-H15: 1.089
C1-H16: 1.101
C3-H17: 1.103
C3-H18: 1.091
C4-H19: 1.088
C4-H20: 1.096
C6-H21: 1.098
C8-H22: 1.081
C9-H23: 1.081
C10-H24: 1.081
C11-H25: 1.081
C12-H26: 1.083
C13-H27: 1.091
C13-H28: 1.104

angle: value (degrees)
C1-N2-C3: 111.0
C1-N2-C13: 110.8
C3-N2-C13: 109.3
N2-C3-C4: 109.6
C3-C4-O5: 111.1
C4-O5-C6: 110.7
O5-C6-C7: 109.0
O5-C6-C13: 109.9
C7-C6-C13: 111.1
C6-C7-C8: 120.9
C6-C7-C12: 119.8
C8-C7-C12: 119.3
C7-C8-C9: 120.2
C8-C9-C10: 120.3

## CCc1cc2ccc(C=O)cc2o1

bond: length (Å)
C1-C2: 1.521
C2-C3: 1.484
C3:C4: 1.355
C4:C5: 1.438
C5:C6: 1.396
C6:C7: 1.386
C7:C8: 1.403
C8-C9: 1.474
C9=O10: 1.211
C8:C11: 1.395
C11:C12: 1.377
C12:O13: 1.364
O13:C3: 1.372
C12:C5: 1.403
C1-H14: 1.088
C1-H15: 1.089
C1-H16: 1.089
C2-H17: 1.092
C2-H18: 1.092
C4-H19: 1.075
C6-H20: 1.080
C7-H21: 1.083
C9-H22: 1.105
C11-H23: 1.080

angle: value (degrees)
C1-C2-C3: 112.6
C2-C3-C4: 132.8
C2-C3-O13: 115.5
C4-C3-O13: 111.7
C3-C4-C5: 106.3
C4-C5-C6: 135.4
C4-C5-C12: 105.3
C6-C5-C12: 119.2
C5-C6-C7: 118.0
C6-C7-C8: 121.4
C7-C8-C9: 118.9
C7-C8-C11: 121.4
C9-C8-C11: 119.7
C8-C9-O10: 124.6

## CS[C@H](C=O)COC(F)(F)F

bond: length (Å)
C1-S2: 1.805
S2-C3: 1.815
C3-C4: 1.509
C4=O5: 1.207
C3-C6: 1.508
C6-O7: 1.438
O7-C8: 1.339
C8-F9: 1.340
C8-F10: 1.336
C8-F11: 1.319
C1-H12: 1.087
C1-H13: 1.086
C1-H14: 1.087
C3-H15: 1.091
C4-H16: 1.101
C6-H17: 1.088
C6-H18: 1.088

angle: value (degrees)
C1-S2-C3: 101.3
S2-C3-C4: 105.9
S2-C3-C6: 113.0
C4-C3-C6: 113.4
C3-C4-O5: 123.1
C3-C6-O7: 105.8
C6-O7-C8: 114.9
O7-C8-F9: 112.3
O7-C8-F10: 112.7
O7-C8-F11: 108.3
F9-C8-F10: 106.5
F9-C8-F11: 108.4
F10-C8-F11: 108.5